**Geometry (computed, isolated molecules, Å, at the energy minimum)**

**CCc1c(C(C)C)c(N)nc2c(Cl)c(C(=O)OC)cnc12, C15H18ClN3O2**

Rotational constants (GHz): 0.594, 0.162, 0.135

39
CCc1c(C(C)C)c(N)nc2c(Cl)c(C(=O)OC)cnc12 C15H18ClN3O2
H -0.94 2.59 -1.17
O -4.30 -2.68 -2.18
H 2.38 3.59 2.99
C 1.05 1.03 1.04
N 0.22 -1.24 1.36
C 1.01 -0.25 1.71
C -1.42 -2.14 -0.13
N -1.53 0.33 -1.45
H 1.59 -1.35 3.27
C -3.54 -5.17 -2.42
H 0.23 3.36 -0.12
H 2.09 2.45 -1.58
H -2.96 -0.52 -2.64
H 0.68 3.13 2.81
C 1.70 2.75 2.80
O -2.66 -4.18 -1.86
H 3.75 0.89 2.05
H 2.16 0.24 3.33
H 1.80 2.07 3.64
H 4.14 2.53 1.53
C -2.26 -1.95 -1.20
H 0.87 1.71 -2.61
C -0.60 -1.07 0.30
C 2.03 2.11 1.45
C 1.07 2.54 -1.93
H -3.83 -4.89 -3.43
H -4.43 -5.27 -1.80
C -2.28 -0.68 -1.81
H 0.98 3.47 -2.50
C -3.20 -2.96 -1.78
C 3.49 1.67 1.34
H -2.96 -6.09 -2.42
C -0.68 0.14 -0.41
Cl -1.37 -3.61 0.76
H 1.92 2.91 0.71
H 3.71 1.30 0.34
C 0.16 1.23 0.00
C 0.07 2.51 -0.78
N 1.85 -0.52 2.76

**CCc1c(/C(CN)=N\c2nnsn2)nsc1[Si@@](C)(CBr)CB(O)O, C11H18BBrN6O2S2Si**

Rotational constants (GHz): 0.249, 0.120, 0.099

42
CCc1c(/C(CN)=N\c2nnsn2)nsc1[Si@@](C)(CBr)CB(O)O C11H18BBrN6O2S2Si
H 2.51 -3.26 2.56
H 0.07 -0.28 -3.51
H -1.64 2.24 -0.43
S 2.33 -0.12 0.26
C -0.76 2.64 -0.92
C -0.10 -0.70 0.41
C 0.55 -3.78 2.37
N 1.86 -3.90 3.01
H 2.52 2.42 -1.37
H -1.08 3.39 -1.64
H 2.51 1.39 -2.81
H 1.79 -3.61 3.98
C -1.16 -0.68 3.42
C 1.94 2.14 -2.25
H -1.93 -0.08 -0.47
H -1.51 -3.06 0.05
C -1.56 -0.90 0.14
N -2.63 0.94 3.65
N 1.95 -1.22 1.41
H -0.70 1.25 -3.89
C 0.75 0.11 -0.32
C -1.84 -2.23 -0.56
S -1.13 1.63 3.82
O 1.63 3.23 -4.51
O 1.39 4.63 -2.66
C 0.64 -1.42 1.40
H -0.17 -4.40 2.91
C 0.05 -2.36 2.38
H -2.13 -0.86 1.07
H 1.43 4.05 -4.95
N -0.27 0.28 3.61
C -0.53 0.53 -3.09
H 0.63 -4.14 1.35
Br 0.21 3.63 0.47
H 1.39 4.66 -1.70
H -2.90 -2.35 -0.76
B 1.66 3.39 -3.16
N -2.49 -0.33 3.45
H -1.30 -2.28 -1.51
Si 0.36 1.33 -1.68
H -1.50 0.11 -2.80
N -0.83 -2.02 3.26

**CCc1c(C(N)=O)ccc2cccc(OC(F)(F)F)c12, C14H12F3NO2**

Rotational constants (GHz): 0.508, 0.275, 0.204

32
CCc1c(C(N)=O)ccc2cccc(OC(F)(F)F)c12 C14H12F3NO2
C -1.36 -2.43 -1.37
C 0.74 0.05 1.72
H -1.50 -3.49 -1.19
F 0.66 -4.26 -0.27
C -0.43 -0.30 -0.58
H 2.52 3.22 -0.24
C -0.78 1.67 -2.01
C 0.36 1.89 0.09
H -2.06 0.01 -3.59
N 2.06 3.51 0.60
C 0.94 -3.17 0.45
C -0.40 -0.13 2.73
F 1.39 -3.56 1.63
H -2.44 -2.41 -3.23
C 0.24 0.54 0.39
O 0.52 3.05 2.18
H 1.44 0.77 2.12
H -0.01 -0.51 3.68
H 1.29 -0.88 1.61
H -1.19 2.10 -2.92
C 0.98 2.84 1.08
C -0.12 2.45 -1.11
F 1.91 -2.53 -0.19
H 0.01 3.51 -1.29
C -1.88 -1.82 -2.52
H -0.88 0.83 2.91
C -1.67 -0.48 -2.71
H -1.15 -0.83 2.37
H 2.54 4.14 1.22
O -0.14 -2.39 0.66
C -0.96 0.29 -1.76
C -0.64 -1.70 -0.46

**CCc1c(C)cc(C(C)=O)cc1C(N)=O, C12H15NO2**

Rotational constants (GHz): 0.828, 0.451, 0.309

30
CCc1c(C)cc(C(C)=O)cc1C(N)=O C12H15NO2
H -4.38 0.27 -1.28
C 0.04 -3.05 1.26
H 0.81 2.35 -1.80
C 2.50 0.94 -0.56
H 0.87 3.22 0.59
C -0.05 2.25 -1.13
H 3.34 0.35 -0.17
H 1.86 -3.00 2.39
H 2.01 -3.78 0.83
H -3.21 -1.00 -1.38
H 0.06 4.33 -0.53
H 2.18 -1.45 0.58
H 1.17 -4.62 2.15
H -0.90 3.30 0.54
C -2.56 0.77 -0.53
C -1.17 -1.10 0.32
C 1.22 -1.01 0.35
H 2.56 1.93 -0.13
H -0.95 2.39 -1.73
O -2.83 1.93 -0.28
C 1.20 0.26 -0.24
H -2.08 -1.64 0.56
C -1.22 0.17 -0.25
C 1.35 -3.65 1.69
O -1.00 -3.65 1.43
H 2.64 1.04 -1.64
C -0.03 0.87 -0.53
C 0.00 3.34 -0.06
N -3.47 -0.09 -1.07
C 0.05 -1.70 0.63

**CCc1c(C)cc2n[nH]nc2c1CCO, C11H15N3O**

Rotational constants (GHz): 0.747, 0.595, 0.350

30
CCc1c(C)cc2n[nH]nc2c1CCO C11H15N3O
H -0.51 1.62 -2.44
N 0.04 -3.58 0.70
H 1.10 2.51 0.01
C -0.26 0.23 -0.83
C -0.34 1.64 -1.36
H -1.19 2.15 -0.93
H -0.32 -0.53 3.46
H 1.04 1.09 2.28
N -0.33 -3.21 1.91
H -0.08 2.23 3.02
H -1.13 1.95 1.00
O -0.22 0.38 3.77
C 0.00 -2.41 0.02
N -0.61 -1.94 2.12
H -0.39 -3.89 2.65
C 0.18 -0.82 -1.73
C 0.94 2.43 -1.07
H -1.93 0.71 1.94
H 1.81 1.94 -1.50
H 0.91 -1.36 -3.67
H 0.88 3.44 -1.48
C 0.31 -2.12 -1.32
C -0.98 1.00 1.50
C -0.41 -1.39 0.90
H 0.63 -2.90 -2.00
H 1.26 0.31 -3.23
C 0.51 -0.48 -3.16
C 0.01 1.21 2.65
H -0.37 -0.15 -3.71
C -0.55 -0.04 0.50